Calculated geometry (isolated molecules, Å, at the energy minimum)

20
C8H8N2O2
C -0.45 -0.22 2.42
C 0.49 0.33 -1.23
H 0.89 -0.01 -3.30
C -1.51 -0.60 -0.43
H -0.82 0.30 3.29
C -0.37 0.13 -0.14
N -0.92 -0.86 -2.75
C -0.08 0.62 1.23
C -1.75 -1.06 -1.72
O 2.69 0.71 -1.76
C 0.19 -0.18 -2.49
H 1.61 0.60 2.66
H -0.15 1.69 1.34
H -2.64 -1.63 -1.94
H -2.23 -0.81 0.35
H 1.50 -0.89 1.61
N 1.73 1.08 -1.09
O 1.74 2.04 -0.33
H -0.89 -1.19 2.24
C 0.99 -0.04 2.05
SMILES: O=[N+]([O-])c1cnccc1C1CC1